# Conformers, computed (isolated molecules, atoms numbered as in the SMILES, hydrogens last, from a machine-learned potential, ±0.1 kcal/mol)

## O=Cc1coc(Cl)n1

conformer: shape; energy above the lowest (kcal/mol)
- 1: O1-C2-C3-C4 -1°; 0.00
- 2: O1-C2-C3-C4 -180°; 2.14

## O=Cc1nc(Br)co1

- 1: O1-C2-C3-N4 180°; 0.00
- 2: O1-C2-C3-N4 0°; 2.17